## Calculated bond strengths of CSC1CS1 (isolated molecules, 298.15 K, machine-learned potential, ±1.7 kJ/mol)

bond: radicals formed; bond dissociation enthalpy (kJ/mol)
C-S: [CH3] + [S]C1CS1; 300.7
C-S: C[S] + [CH]1CS1; 314.4
C-H: [CH2]SC1CS1 + [H]; 397.8
C-H: CS[C]1CS1 + [H]; 398.1
C-H: CSC1[CH]S1 + [H]; 420.1